# Dissociation curves (computed, gas phase, molecules kept rigid in the shapes that they have in contact, zero with the same shapes far apart, from a machine-learned potential, ±0.4 kJ/mol)

## CN1C=CCC1 and uracil (O=c1cc[nH]c(=O)[nH]1), N···H

| distance (Å) | energy (kJ/mol) |
| --- | --- |
| 1.47 | -18.7 |
| 1.67 | -44.0 |
| 1.87 | -49.5 |
| 2.07 | -46.6 |
| 2.27 | -40.6 |
| 2.57 | -31.0 |
| 2.87 | -22.9 |
| 3.37 | -13.8 |
| 3.87 | -8.6 |
| 4.87 | -3.8 |
| 5.87 | -2.0 |
| 7.87 | -0.7 |

## Cl/C=C/CCl and water (O), Cl···H

| distance (Å) | energy (kJ/mol) |
| --- | --- |
| 2.16 | -11.8 |
| 2.36 | -20.3 |
| 2.56 | -22.3 |
| 2.76 | -21.2 |
| 2.96 | -19.0 |
| 3.26 | -15.2 |
| 3.56 | -11.8 |
| 4.06 | -7.5 |
| 4.56 | -4.8 |
| 5.56 | -2.0 |
| 6.56 | -1.0 |
| 8.56 | -0.3 |